Calculated conformers of CC(=O)[C@H]1O[C@@H]1P(C)C (gas phase, atoms numbered as in the SMILES, hydrogens last, machine-learned potential, ±0.1 kcal/mol):

conformer: shape | ΔE (kcal/mol)
- 1: C1-C2-C4-O5 -11°; O5-C6-P7-C8 94° | 0.00
- 2: C1-C2-C4-O5 -12°; O5-C6-P7-C8 -56° | 0.78
- 3: C1-C2-C4-O5 155°; O5-C6-P7-C8 -176° | 2.02